## Calculated bonds broken and formed (gas phase, 298.15 K, bond dissociation enthalpies in kJ/mol, ±2 kJ/mol)

CC(=O)CN(C)C(=O)C[N+](=O)[O-] + [H][H] (hydrogen) -> CC(=O)CN(C)C(C)=O + O=[NH+][O-]: ΔH -49.7 kJ/mol
  broken: C-N in CC(=O)CN(C)C(=O)C[N+](=O)[O-] 224.1, H-H in [H][H] (hydrogen) 435.4
  formed: C-H in CC(=O)CN(C)C(C)=O 414.7, N-H in O=[NH+][O-] 294.5

CC(=O)N(C)CC(F)F + N (ammonia) -> CC(N)=O (acetamide) + CNCC(F)F: ΔH 20.5 kJ/mol
  broken: C-N in CC(=O)N(C)CC(F)F 380.6, N-H in N (ammonia) 448.6
  formed: C-N in CC(N)=O (acetamide) 410.2, N-H in CNCC(F)F 398.5

CC(=O)N(C)CCc1ccccc1 + [H][H] (hydrogen) -> CNC(C)=O (N-methylacetamide) + CCc1ccccc1 (ethylbenzene): ΔH -53.8 kJ/mol
  broken: N-C in CC(=O)N(C)CCc1ccccc1 383.8, H-H in [H][H] (hydrogen) 435.4
  formed: N-H in CNC(C)=O (N-methylacetamide) 447.2, C-H in CCc1ccccc1 (ethylbenzene) 425.8

CC(=O)N(C)CCl + C (methane) -> CN(C)CCl + CC=O (acetaldehyde): ΔH 98.4 kJ/mol
  broken: N-C in CC(=O)N(C)CCl 384.9, C-H in C (methane) 438.0
  formed: N-C in CN(C)CCl 351.6, C-H in CC=O (acetaldehyde) 372.9